Calculated bond dissociation enthalpy by substituent (gas phase, 298.15 K, from a machine-learned potential, ±2 kJ/mol)

substituent	molecule	product	bond dissociation enthalpy (kJ/mol)
methoxy	COc1cccc(CCCc2ccccc2)c1	COc1[c]c(CCCc2ccccc2)ccc1 + [H]	470.3
bromo	Brc1cccc(CCCc2ccccc2)c1	Brc1[c]c(CCCc2ccccc2)ccc1 + [H]	475.8
nitro	O=[N+]([O-])c1cccc(CCCc2ccccc2)c1	O=[N+]([O-])c1[c]c(CCCc2ccccc2)ccc1 + [H]	480.9
chloro	Clc1cccc(CCCc2ccccc2)c1	Clc1[c]c(CCCc2ccccc2)ccc1 + [H]	477.5
isopropyl	CC(C)c1cccc(CCCc2ccccc2)c1	CC(C)c1[c]c(CCCc2ccccc2)ccc1 + [H]	468.7

substituent	molecule	product	bond dissociation enthalpy (kJ/mol)
H	C=C=CCCC#N	[CH]=C=CCCC#N + [H]	377.9
trifluoromethoxy	N#CCCC=C=COC(F)(F)F	N#CCCC=C=[C]OC(F)(F)F + [H]	422.6
2-hydroxyethyl	N#CCCC=C=CCCO	N#CCCC=C=[C]CCO + [H]	367.0
4-aminophenyl	N#CCCC=C=Cc1ccc(N)cc1	N#CCCC=C=[C]c1ccc(N)cc1 + [H]	358.2
propargyl	C#CCC=C=CCCC#N	C#CC[C]=C=CCCC#N + [H]	380.2

substituent	molecule	product	bond dissociation enthalpy (kJ/mol)
formyl	CSc1nc2ccc(C=O)cc2[nH]1	CSc1nc2ccc(C=O)[c]c2[nH]1 + [H]	480.3
trifluoromethyl	CSc1nc2ccc(C(F)(F)F)cc2[nH]1	CSc1nc2ccc(C(F)(F)F)[c]c2[nH]1 + [H]	481.4
tert-butyl	CSc1nc2ccc(C(C)(C)C)cc2[nH]1	CSc1nc2ccc(C(C)(C)C)[c]c2[nH]1 + [H]	469.7
vinyl	C=Cc1ccc2nc(SC)[nH]c2c1	C=Cc1[c]c2[nH]c(SC)nc2cc1 + [H]	473.9
methoxycarbonyl	COC(=O)c1ccc2nc(SC)[nH]c2c1	COC(=O)c1[c]c2[nH]c(SC)nc2cc1 + [H]	480.0